Bonds broken and formed (calculated, isolated molecules, 298.15 K, bond dissociation enthalpies in kJ/mol, from a machine-learned potential, ±2 kJ/mol):

NCCc1cccc(O)c1 + chlorine, ClCl → Oc1cccc(CCl)c1 + NCCl: ΔH -102 kJ/mol
  broken: C-C in NCCc1cccc(O)c1 298, Cl-Cl in chlorine, ClCl 242
  formed: C-Cl in Oc1cccc(CCl)c1 299, C-Cl in NCCl 343

CN=C(CCC#N)OC + hydrogen chloride, Cl → N#CCCl + CN=C(C)OC: ΔH 51 kJ/mol
  broken: C-C in CN=C(CCC#N)OC 316, Cl-H in hydrogen chloride, Cl 431
  formed: C-Cl in N#CCCl 297, C-H in CN=C(C)OC 399